# Conformers, computed (isolated molecules, atoms numbered as in the SMILES, hydrogens last, machine-learned potential, ±0.4 kJ/mol)

## OCN1CCN(S)CC1

conformer,shape,relative energy (kJ/mol)
1,H10-O1-C2-N3 54°; O1-C2-N3-C4 -168°; C5-N6-S7-H17 64°; C2 on N3 equatorial; S7 on N6 equatorial,0.0
2,H10-O1-C2-N3 -77°; O1-C2-N3-C4 66°; C5-N6-S7-H17 -67°; C2 on N3 equatorial; S7 on N6 axial,8.8
3,H10-O1-C2-N3 -49°; O1-C2-N3-C4 160°; C5-N6-S7-H17 64°; C2 on N3 axial; S7 on N6 equatorial,10.6
4,H10-O1-C2-N3 -154°; O1-C2-N3-C4 69°; C5-N6-S7-H17 -63°; C2 on N3 equatorial; S7 on N6 equatorial,12.1
5,H10-O1-C2-N3 80°; O1-C2-N3-C4 -71°; C5-N6-S7-H17 65°; C2 on N3 axial; S7 on N6 equatorial,12.3

## N#CS[C@H]1CC[C@H](CN)C[C@H](N)[C@@H]1C(=O)COC(F)(F)F

conformer,shape,relative energy (kJ/mol)
1,C2-S3-C4-C5 -64°; C6-C7-C8-N9 59°; C7-C8-N9-H30 -78°; C10-C11-N12-H35 72°; C11-C13-C14-O15 -75°,0.0
2,C2-S3-C4-C5 -78°; C6-C7-C8-N9 175°; C7-C8-N9-H30 -55°; C10-C11-N12-H35 51°; C11-C13-C14-O15 -114°,4.0
3,C2-S3-C4-C5 66°; C6-C7-C8-N9 173°; C7-C8-N9-H30 -158°; C10-C11-N12-H35 73°; C11-C13-C14-O15 -71°,8.4
4,C2-S3-C4-C5 -65°; C6-C7-C8-N9 166°; C7-C8-N9-H30 -57°; C10-C11-N12-H35 180°; C11-C13-C14-O15 -72°; hydrogen bond N12-H···O15 2.25 Å,8.8
5,C2-S3-C4-C5 -62°; C6-C7-C8-N9 55°; C7-C8-N9-H30 -174°; C10-C11-N12-H35 173°; C11-C13-C14-O15 -84°,9.3